# Deprotonation enthalpies, computed (isolated molecules, 298.15 K, ±2 kJ/mol)

## CS(=O)(=O)C1CCCCCCS1

ion formed,atom,deprotonation enthalpy (kJ/mol)
CS(=O)(=O)[C-]1CCCCCCS1,C,1482
[CH2-]S(=O)(=O)C1CCCCCCS1,C,1525

## CS(=O)(=O)C1CCCN1

ion formed,atom,deprotonation enthalpy (kJ/mol)
[CH2-]S(=O)(=O)C1CCCN1,C,1523
CS(=O)(=O)[C-]1CCCN1,C,1565